Calculated effects of one substituent (isolated molecules, 298.15 K, ±0.02 eV)

Bond dissociation enthalpy:

substituent: molecule; product; bond dissociation enthalpy (eV)
propynyl: CC#CNC(=O)NOC; CC#C[NH] + CON[C]=O; 3.323
4-aminophenyl: CONC(=O)Nc1ccc(N)cc1; CON[C]=O + [NH]c1ccc(N)cc1; 3.488
bromo: CONC(=O)NBr; CON[C]=O + [NH]Br; 3.562
methylsulfonyl: CONC(=O)NS(C)(=O)=O; CON[C]=O + CS([NH])(=O)=O; 4.057
trifluoromethyl: CONC(=O)NC(F)(F)F; CON[C]=O + [NH]C(F)(F)F; 4.184
H: CONC(N)=O; CON[C]=O + [NH2]; 4.308

Deprotonation enthalpy:

substituent: molecule; product; deprotonation enthalpy (eV)
4-nitrophenyl: Cc1ccc(-c2ccc([N+](=O)[O-])cc2)[nH]1; Cc1ccc(-c2ccc([N+](=O)[O-])cc2)[n-]1; 14.560
nitro: Cc1ccc([N+](=O)[O-])[nH]1; Cc1ccc([N+](=O)[O-])[n-]1; 14.635
chloro: Cc1ccc(Cl)[nH]1; Cc1ccc(Cl)[n-]1; 15.087
2-furyl: Cc1ccc(-c2ccco2)[nH]1; Cc1ccc(-c2ccco2)[n-]1; 15.205
hydroxymethyl: Cc1ccc(CO)[nH]1; Cc1ccc(CO)[n-]1; 15.249
methylthio: CSc1ccc(C)[nH]1; CSc1ccc(C)[n-]1; 15.289
benzyl: Cc1ccc(Cc2ccccc2)[nH]1; Cc1ccc(Cc2ccccc2)[n-]1; 15.387
aminomethyl: Cc1ccc(CN)[nH]1; Cc1ccc(CN)[n-]1; 15.430
tert-butyl: Cc1ccc(C(C)(C)C)[nH]1; Cc1ccc(C(C)(C)C)[n-]1; 15.446
isopropyl: Cc1ccc(C(C)C)[nH]1; Cc1ccc(C(C)C)[n-]1; 15.484
H: Cc1ccc[nH]1; Cc1ccc[n-]1; 15.588
methyl: Cc1ccc(C)[nH]1; Cc1ccc(C)[n-]1; 15.593

Imine formation with methylamine with CN:

substituent: molecule; product; reaction enthalpy (eV)
bromo: N#CC(O)CC(=O)CBr; CN=C(CBr)CC(O)C#N + O; -0.166
4-methoxyphenyl: COc1ccc(CC(=O)CC(O)C#N)cc1; CN=C(Cc1ccc(OC)cc1)CC(O)C#N + O; -0.145
chloro: N#CC(O)CC(=O)CCl; CN=C(CCl)CC(O)C#N + O; -0.136
methoxy: COCC(=O)CC(O)C#N; CN=C(COC)CC(O)C#N + O; -0.128
H: CC(=O)CC(O)C#N; CN=C(C)CC(O)C#N + O; -0.126
propargyl: C#CCCC(=O)CC(O)C#N; C#CCCC(CC(O)C#N)=NC + O; -0.092
methylthio: CSCC(=O)CC(O)C#N; CN=C(CSC)CC(O)C#N + O; -0.063